Calculated enthalpies of isomers (gas phase, 298.15 K)

C17H28O3S2 (±0.3 kcal/mol):

isomer,ΔH relative to the lowest isomer listed (kcal/mol)
O=S(=O)([C@]12CCCC[C@@H]1COCC2)[C@]12CCCC[C@@H]1CCS2,10.7
O=S(=O)([C@]12CCCC[C@H]1COCC2)[C@]12CCCC[C@@H]1CCS2,7.2
O=S(=O)([C@]12CCCC[C@H]1COCC2)[C@@]12CCCC[C@H]1CCS2,6.3
O=S(=O)([C@]12CCCC[C@H]1COCC2)[C@@]12CCCC[C@@H]1CCS2,0.0

C8H13NO (±0.5 kcal/mol):

isomer,ΔH relative to the lowest isomer listed (kcal/mol)
CC#CC/C(COC)=N\C,37.7
C/N=C(\CC1CC1)[C@H]1CO1,36.5
C=CCC/C(=N\C)[C@H]1CO1,29.8
C/N=C(\CC=O)C1CCC1,11.8
C/N=C(/C=O)CC1CCC1,10.1
C=CCC/C(=N\C)C(C)=O,0.0

C4H13NSi (±0.3 kcal/mol):

isomer,ΔH relative to the lowest isomer listed (kcal/mol)
NCCCC[SiH3],28.0
CC(C)[SiH2]CN,24.0
C[Si](C)(C)CN,0.0

C15H19NO4S (±0.3 kcal/mol):

isomer,ΔH relative to the lowest isomer listed (kcal/mol)
COC(=O)[C@H]1SCC[C@@H]1Nc1cccc(O[C@@H](C)C=O)c1,2.4
COC(=O)[C@H]1SCC[C@H]1Nc1cccc(O[C@@H](C)C=O)c1,2.0
COC(=O)[C@H]1SCC[C@@H]1Nc1cccc(O[C@H](C)C=O)c1,0.3
COC(=O)[C@H]1SCC[C@H]1Nc1cccc(O[C@H](C)C=O)c1,0.0

C8H11F3N4O3 (±0.3 kcal/mol):

isomer,ΔH relative to the lowest isomer listed (kcal/mol)
NC[C@H](OC(F)F)[C@](F)(NO)c1nnccc1O,0.4
NC[C@H](OC(F)F)[C@@](F)(NO)c1nnccc1O,0.0

C7H12O (±0.18 kcal/mol):

isomer,ΔH relative to the lowest isomer listed (kcal/mol)
C[C@H]1O[C@H]1C1CCC1,1.8
C[C@H]1O[C@@H]1C1CCC1,0.0